## Computed electron affinities of radicals (gas phase, 298.15 K, from a machine-learned potential, ±2 kJ/mol)

| radical | anion | electron affinity (kJ/mol) |
| --- | --- | --- |
| [CH2]C(=O)NN1CCC(C)CC1 | [CH2-]C(=O)NN1CCC(C)CC1 | 159.8 |
| CC(=O)[N]N1CCC(C)CC1 | CC(=O)[N-]N1CCC(C)CC1 | 179.0 |
| [CH2]S(=O)(=O)c1ccc(S(C)(=O)=O)nc1 | [CH2-]S(=O)(=O)c1ccc(S(C)(=O)=O)nc1 | 289.0 |
| [CH2]S(=O)(=O)c1ccc(S(C)(=O)=O)cn1 | [CH2-]S(=O)(=O)c1ccc(S(C)(=O)=O)cn1 | 271.2 |
| [NH]Cc1ccc2ccoc2c1 | [NH-]Cc1ccc2ccoc2c1 | 103.9 |
| COC1=CC(c2ccccc2)=N[N]1 | COc1cc(-c2ccccc2)n[n-]1 | 260.1 |